Vibrations of C#CCCc1cccc(C(C)C)c1, C13H16 (computed, gas phase, harmonic):

Vibrational wavenumbers, cm⁻¹: 24, 35, 59, 76, 124, 162, 185, 234, 260, 282, 302, 327, 327, 374, 436, 469, 478, 563, 590, 641, 644, 651, 719, 733, 770, 808, 882, 907, 919, 933, 940, 972, 974, 992, 1017, 1022, 1043, 1093, 1110, 1141, 1165, 1179, 1190, 1211, 1264, 1289, 1304, 1326, 1344, 1352, 1376, 1384, 1402, 1421, 1479, 1482, 1492, 1497, 1503, 1509, 1513, 1528, 1637, 1656, 2174, 3031, 3033, 3035, 3044, 3056, 3082, 3104, 3108, 3109, 3116, 3118, 3154, 3168, 3174, 3197, 3464
Zero-point energy: 657.3 kJ/mol
Entropy at 298.15 K (vibrations below 60 cm^-1 counted as 60): 484.6 J/(mol K)
Rotational constants (GHz): 1.333, 0.395, 0.334